# Bond dissociation enthalpies (computed, gas phase, 298.15 K, some bonds left out, ±2 kJ/mol)

## CC(NO)Oc1cc(F)ccc1OCN(O)c1ncno1

bond	radicals formed	bond dissociation enthalpy (kJ/mol)
C-F	CC(NO)Oc1c[c]ccc1OCN(O)c1ncno1 + fluorine atom, [F]	528
C-H	CC(NO)Oc1cc(F)ccc1OCN(O)c1n[c]no1 + hydrogen atom, [H]	494
C-H	CC(NO)Oc1cc(F)[c]cc1OCN(O)c1ncno1 + hydrogen atom, [H]	485
C-H	CC(NO)Oc1[c]c(F)ccc1OCN(O)c1ncno1 + hydrogen atom, [H]	480
C-H	CC(NO)Oc1cc(F)c[c]c1OCN(O)c1ncno1 + hydrogen atom, [H]	480
C-O	CC([O])NO + ON(COc1[c]cc(F)cc1)c1ncno1	450
C-O	CC(NO)Oc1[c]ccc(F)c1 + [O]CN(O)c1ncno1	445
C-H	CC(NO)Oc1cc(F)ccc1O[CH]N(O)c1ncno1 + hydrogen atom, [H]	428
C-N	CC(NO)Oc1cc(F)ccc1OC[N]O + [c]1ncno1	419
C-H	C[C](NO)Oc1cc(F)ccc1OCN(O)c1ncno1 + hydrogen atom, [H]	398
C-C	methyl radical, [CH3] + ON[CH]Oc1cc(F)ccc1OCN(O)c1ncno1	374
N-H	CC([N]O)Oc1cc(F)ccc1OCN(O)c1ncno1 + hydrogen atom, [H]	356
O-H	CC(NO)Oc1cc(F)ccc1OCN([O])c1ncno1 + hydrogen atom, [H]	349
O-H	CC(N[O])Oc1cc(F)ccc1OCN(O)c1ncno1 + hydrogen atom, [H]	319
C-N	[CH2]Oc1ccc(F)cc1OC(C)NO + O[N]c1ncno1	311
C-N	C[CH]Oc1cc(F)ccc1OCN(O)c1ncno1 + [NH]O	308
C-O	C[CH]NO + [O]c1cc(F)ccc1OCN(O)c1ncno1	279
N-O	CC([NH])Oc1cc(F)ccc1OCN(O)c1ncno1 + hydroxyl radical, [OH]	278
C-O	CC(NO)Oc1cc(F)ccc1[O] + [CH2]N(O)c1ncno1	265
N-O	CC(NO)Oc1cc(F)ccc1OC[N]c1ncno1 + hydroxyl radical, [OH]	254

## CC(O)(C[N+](=O)[O-])c1cnon1

bond	radicals formed	bond dissociation enthalpy (kJ/mol)
C-H	CC(O)(C[N+](=O)[O-])c1[c]non1 + hydrogen atom, [H]	504
O-H	CC([O])(C[N+](=O)[O-])c1cnon1 + hydrogen atom, [H]	463
C-C	C[C](O)C[N+](=O)[O-] + [c]1cnon1	439
C-H	[CH2]C(O)(C[N+](=O)[O-])c1cnon1 + hydrogen atom, [H]	434
C-H	CC(O)([CH][N+](=O)[O-])c1cnon1 + hydrogen atom, [H]	420
C-O	C[C](C[N+](=O)[O-])c1cnon1 + hydroxyl radical, [OH]	366
C-C	methyl radical, [CH3] + O=[N+]([O-])C[C](O)c1cnon1	324
C-C	C[C](O)c1cnon1 + [CH2][N+](=O)[O-]	320

## CC(O)C1(F)CC1S

bond	radicals formed	bond dissociation enthalpy (kJ/mol)
C-F	CC(O)[C]1CC1S + fluorine atom, [F]	500
C-H	CC(O)C1(F)[CH]C1S + hydrogen atom, [H]	457
O-H	CC([O])C1(F)CC1S + hydrogen atom, [H]	448
C-H	[CH2]C(O)C1(F)CC1S + hydrogen atom, [H]	430
C-H	CC(O)C1(F)C[C]1S + hydrogen atom, [H]	421
C-C	C[CH]O + F[C]1CC1S	409
C-O	C[CH]C1(F)CC1S + hydroxyl radical, [OH]	396
C-H	C[C](O)C1(F)CC1S + hydrogen atom, [H]	392
C-C	methyl radical, [CH3] + O[CH]C1(F)CC1S	363
S-H	CC(O)C1(F)CC1[S] + hydrogen atom, [H]	348
C-S	CC(O)C1(F)[CH]C1 + sulfanyl radical, [SH]	347

## CC(O)C1CCNC1

bond	radicals formed	bond dissociation enthalpy (kJ/mol)
O-H	CC([O])C1CCNC1 + hydrogen atom, [H]	449
C-H	[CH2]C(O)C1CCNC1 + hydrogen atom, [H]	424
C-H	CC(O)[C]1CCNC1 + hydrogen atom, [H]	413
C-O	C[CH]C1CCNC1 + hydroxyl radical, [OH]	410
C-H	CC(O)C1[CH]CNC1 + hydrogen atom, [H]	407
N-H	CC(O)C1CC[N]C1 + hydrogen atom, [H]	392
C-H	C[C](O)C1CCNC1 + hydrogen atom, [H]	389
C-H	CC(O)C1C[CH]NC1 + hydrogen atom, [H]	387
C-H	CC(O)C1[CH]NCC1 + hydrogen atom, [H]	384
C-C	C[CH]O + [CH]1CCNC1	359
C-C	methyl radical, [CH3] + O[CH]C1CCNC1	355